Computed geometry (isolated molecules, Å, at the energy minimum)

43
C17H20FN3O2
H -3.50 -1.91 3.51
C -3.75 -2.60 2.71
H -0.96 4.68 -1.25
H -5.30 -3.62 3.78
C 1.47 0.68 -0.44
O -1.30 3.82 -1.49
N -0.39 -0.86 -0.46
C 3.94 0.36 -0.88
C -0.29 2.89 -1.39
H 5.07 2.20 -0.93
C 4.20 1.79 -0.42
O 0.01 0.34 1.43
C -2.03 -1.65 1.18
H 1.95 2.05 1.10
C 2.98 2.67 -0.67
H 3.79 0.35 -1.96
C 2.70 -0.21 -0.19
H -0.17 2.86 0.70
H 2.51 -1.22 -0.54
H 1.28 0.69 -1.52
C -2.88 -3.53 -0.75
H -0.05 -1.01 -1.40
C -3.50 -3.50 0.52
F 0.56 3.02 -2.49
H -1.71 -0.93 1.91
H -3.22 -4.26 -1.47
N -4.50 -4.41 0.75
C -1.44 -1.70 -0.06
H 2.87 -0.27 0.89
C 1.74 2.11 0.03
H 2.80 2.75 -1.74
C 0.52 3.03 -0.12
H -1.39 -2.67 -2.00
C -4.74 -3.53 2.86
N -5.11 -4.42 1.90
C 0.29 0.06 0.28
C -1.88 -2.65 -1.03
C -3.08 -2.56 1.48
H 4.44 1.78 0.65
H 4.80 -0.28 -0.67
H 3.17 3.68 -0.30
H 0.85 4.07 -0.05
H -0.76 1.92 -1.49

Structure: O=C(Nc1ccc2nnccc2c1)[C@@H]1CCCC[C@H]1C[C@@H](O)F

43
C17H20FN3O2
H -3.11 -0.48 -0.46
C -1.55 0.07 2.50
H 3.73 -0.74 -0.00
C 2.76 1.09 -3.73
C -3.98 -0.85 1.45
H 2.01 -2.47 1.33
F 2.18 0.08 0.95
C -1.75 0.02 1.14
H 2.31 -2.28 -1.35
C 1.86 2.26 -3.35
H 3.52 0.71 -1.76
H 1.67 2.90 -4.21
C 1.65 -0.34 -1.98
C -3.57 -0.74 5.50
O -1.40 -0.13 -1.78
H 2.37 2.88 -2.61
C 0.77 0.85 -1.56
C -0.56 0.35 -1.04
N -4.84 -1.21 3.64
C 1.85 -1.40 -0.89
O 2.86 -2.06 1.19
H 0.13 0.75 0.81
C -2.98 -0.45 0.61
H -3.57 -0.75 6.58
H -0.61 0.43 2.91
H -0.08 2.62 -2.46
H 1.29 1.42 -0.78
H 0.88 -1.73 -0.50
H -1.58 0.03 5.28
H 3.71 1.46 -4.11
C -2.48 -0.32 4.79
H -4.92 -1.21 1.08
N -4.73 -1.18 4.94
C -3.80 -0.80 2.86
H 3.60 -0.68 -2.83
H 2.29 0.53 -4.54
N -0.70 0.46 0.32
H 1.11 -0.84 -2.79
C -2.57 -0.34 3.38
C 0.54 1.77 -2.76
C 2.73 -1.04 0.29
H -0.03 1.22 -3.52
C 2.98 0.17 -2.54

Structure: O=C(Nc1ccc2nnccc2c1)[C@@H]1CCCC[C@H]1C[C@H](O)F

43
C16H19N7O
H -0.93 2.96 0.10
N -4.15 -3.37 -0.22
H 2.94 2.89 -0.00
C 2.67 1.37 -3.00
C -2.28 -1.90 0.05
H -1.12 -4.10 3.07
H -2.61 -1.31 -0.79
H 2.67 3.44 -2.16
N -3.31 -4.91 1.93
H 0.70 3.60 0.10
N -4.39 -5.23 1.28
C -0.49 0.46 -0.51
H 3.38 0.60 -2.70
C 1.18 0.94 -2.99
H 0.17 2.80 -2.25
H 1.61 1.90 3.21
H 3.01 1.80 -3.94
C 1.56 2.13 2.14
H 0.66 1.08 -3.93
H 2.21 3.00 1.96
H -5.66 -4.75 -0.27
C -2.60 -3.82 1.54
C 0.58 1.54 -0.52
H -0.43 1.79 2.09
N -0.31 -0.49 0.46
H 2.96 0.67 1.70
C -3.02 -3.03 0.45
C 0.10 2.72 0.35
C -4.76 -4.44 0.23
H 2.22 0.12 -0.47
H 1.00 -0.07 -2.65
C -0.71 -2.39 1.85
O -1.43 0.49 -1.28
C 2.40 2.42 -1.90
H 0.50 -0.35 1.07
C -1.13 -1.58 0.75
H 0.19 -2.11 2.38
N 2.02 0.94 1.41
N 0.22 2.50 1.78
C 0.88 2.03 -1.93
C 1.98 1.09 -0.03
C -1.43 -3.48 2.24
N 2.94 2.06 -0.59

Structure: O=C(Nc1ccc2nncnc2c1)[C@@]12CNCN[C@@H]1N[C@H]1CC[C@H]12

43
C16H19N7O
H 0.30 -2.57 1.71
N -1.16 -4.56 2.63
N 0.61 0.51 -2.57
C 0.65 1.56 -1.58
O 1.61 -1.08 0.73
C -0.31 2.75 0.17
C 0.85 -0.26 0.24
H 2.00 -0.54 -3.72
C 1.06 2.18 0.66
N 2.86 -0.14 -1.89
H -1.75 -6.29 3.56
C -3.50 -2.40 0.79
H -0.06 4.89 0.71
C 2.01 0.25 -2.98
H 0.29 4.56 -0.99
C -1.25 -1.47 0.71
C 1.40 1.07 -0.34
H -1.15 2.70 0.86
H -1.12 2.61 -1.73
H -0.99 0.32 -0.30
H 2.13 4.01 1.33
C -3.00 -3.48 1.56
H 0.08 0.80 -3.38
H -4.55 -2.38 0.54
H -3.00 -0.59 -0.21
C -1.63 -3.52 1.89
N -0.50 -0.39 0.24
C 0.34 4.15 0.02
H 2.44 1.15 -3.43
H 1.10 1.84 1.69
H 2.47 3.60 -0.35
C -0.75 -2.51 1.46
N -0.63 2.02 -1.07
C -2.64 -1.42 0.38
H 3.43 0.40 0.04
C 2.84 0.81 -0.77
C -2.07 -5.44 2.97
N -3.40 -5.44 2.67
H 2.60 -1.05 -1.54
C 1.71 3.58 0.43
N -3.86 -4.44 1.96
H 1.24 2.42 -1.97
H 3.30 1.74 -1.10

Structure: O=C(Nc1ccc2nncnc2c1)[C@@]12CNCN[C@H]1N[C@@H]1CC[C@@H]12

28
C11H9N7O
H -0.74 0.28 -0.86
C 2.53 -1.03 0.78
N -0.90 0.08 0.11
H -2.35 3.21 -1.29
N 4.67 -1.94 2.17
C 1.25 -1.17 2.85
N -2.13 1.35 -3.86
C -2.21 0.18 0.54
O -2.62 -0.16 1.63
N -2.35 2.46 -1.96
C -2.54 0.49 -2.87
C 1.38 -0.57 0.11
H -0.80 -0.59 2.72
H 1.23 -1.41 3.91
C 2.47 -1.33 2.15
C -2.03 2.52 -3.27
H 5.64 -1.79 0.36
H 1.44 -0.34 -0.94
C 0.20 -0.41 0.81
C 4.69 -1.63 0.84
H -1.72 3.44 -3.75
C 0.14 -0.71 2.20
N 3.56 -1.78 2.82
H -4.02 0.71 -0.13
H -2.72 -0.56 -3.07
N 3.69 -1.19 0.10
N -3.05 0.73 -0.40
C -2.69 1.15 -1.68

Structure: O=C(Nc1ccc2nncnc2c1)Nc1cnc[nH]1

39
C16H15N3O4S
C 4.37 -3.20 2.25
C 0.23 1.55 0.73
O -0.74 2.44 0.31
H 6.47 -2.66 2.51
C -3.27 2.40 -3.72
O -4.55 2.99 -3.67
H 2.56 -4.50 2.12
N 2.58 -1.74 1.60
H 0.31 -1.82 0.32
H 3.14 0.82 2.22
H -3.81 0.57 -0.84
C 3.63 -4.42 2.23
H -5.27 2.41 -0.58
C 4.43 -5.51 2.40
S 6.07 -5.07 2.60
H -2.23 0.72 -2.82
C -3.23 1.15 -2.86
N -1.40 0.38 -0.33
N -4.91 2.19 -1.50
O 4.53 -0.84 2.38
C 3.86 -1.81 2.09
O -2.67 2.30 -0.78
C -0.18 0.28 0.34
H 4.14 -6.55 2.44
C -3.70 1.47 -1.45
C 1.81 -0.60 1.31
H -3.91 0.40 -3.27
C 2.20 0.69 1.70
H 1.69 2.79 1.70
C -1.65 1.65 -0.30
C 5.71 -3.41 2.45
H -5.85 3.83 -2.38
C -4.86 3.37 -2.36
C 1.40 1.79 1.41
C 0.61 -0.82 0.62
H -3.07 2.16 -4.76
H 2.18 -2.61 1.31
H -2.52 3.12 -3.38
H -4.12 4.10 -2.01

Structure: O=C(Nc1ccc2oc(O[C@@H]3CCOCN3)nc2c1)c1ccsc1